## Calculated conformers (gas phase, atoms numbered as in the SMILES, hydrogens last, ±0.1 kcal/mol)

### CC(C)[C@]1(C)C[C@H](O)[C@](F)(CN)C1

conformer: shape, energy above the lowest (kcal/mol)
1: C1-C2-C4-C5 63°; C6-C7-O8-H27 -170°; C7-C9-C11-N12 59°; C9-C11-N12-H30 62°; hydrogen bond O8-H···N12 2.04 Å, 0.00
2: C1-C2-C4-C5 64°; C6-C7-O8-H27 -169°; C7-C9-C11-N12 59°; C9-C11-N12-H30 180°; hydrogen bond O8-H···N12 2.03 Å, 1.67
3: C1-C2-C4-C5 -58°; C6-C7-O8-H27 -146°; C7-C9-C11-N12 -62°; C9-C11-N12-H30 166°; hydrogen bond O8-H···N12 1.92 Å, 2.86
4: C1-C2-C4-C5 178°; C6-C7-O8-H27 -149°; C7-C9-C11-N12 -61°; C9-C11-N12-H30 167°; hydrogen bond O8-H···N12 1.93 Å, 3.10
5: C1-C2-C4-C5 -67°; C6-C7-O8-H27 56°; C7-C9-C11-N12 57°; C9-C11-N12-H30 52°, 3.27

### CC(C)[C@]1(C)C[C@H](O)[C@@](F)(CN)C1

1: C1-C2-C4-C5 -57°; C6-C7-O8-H27 -162°; C7-C9-C11-N12 -60°; C9-C11-N12-H30 -68°; hydrogen bond O8-H···N12 2.07 Å, 0.00
2: C1-C2-C4-C5 -175°; C6-C7-O8-H27 -163°; C7-C9-C11-N12 -60°; C9-C11-N12-H30 173°; hydrogen bond O8-H···N12 2.07 Å, 0.92
3: C1-C2-C4-C5 -177°; C6-C7-O8-H27 -163°; C7-C9-C11-N12 -60°; C9-C11-N12-H30 -69°; hydrogen bond O8-H···N12 2.07 Å, 0.98
4: C1-C2-C4-C5 67°; C6-C7-O8-H27 -65°; C7-C9-C11-N12 -177°; C9-C11-N12-H30 57°, 1.23
5: C1-C2-C4-C5 56°; C6-C7-O8-H27 -66°; C7-C9-C11-N12 -176°; C9-C11-N12-H30 57°, 2.11

### CC(C)[C@]1(C)C[C@@H](O)[C@](F)(CN)C1

1: C1-C2-C4-C5 174°; C6-C7-O8-H27 162°; C7-C9-C11-N12 60°; C9-C11-N12-H30 68°; hydrogen bond O8-H···N12 2.06 Å, 0.00
2: C1-C2-C4-C5 174°; C6-C7-O8-H27 65°; C7-C9-C11-N12 -56°; C9-C11-N12-H30 84°, 0.80
3: C1-C2-C4-C5 175°; C6-C7-O8-H27 65°; C7-C9-C11-N12 -56°; C9-C11-N12-H30 -158°, 0.85
4: C1-C2-C4-C5 174°; C6-C7-O8-H27 64°; C7-C9-C11-N12 -180°; C9-C11-N12-H30 -64°, 1.22
5: C1-C2-C4-C5 175°; C6-C7-O8-H27 63°; C7-C9-C11-N12 65°; C9-C11-N12-H30 -53°, 1.34

### CC(C)[C@]1(C)C[C@@H](O)[C@@](F)(CN)C1

1: C1-C2-C4-C5 -61°; C6-C7-O8-H27 175°; C7-C9-C11-N12 -52°; C9-C11-N12-H30 -179°; hydrogen bond O8-H···N12 2.06 Å, 0.00
2: C1-C2-C4-C5 -52°; C6-C7-O8-H27 -175°; C7-C9-C11-N12 -43°; C9-C11-N12-H30 -178°, 1.58
3: C1-C2-C4-C5 -66°; C6-C7-O8-H27 175°; C7-C9-C11-N12 -52°; C9-C11-N12-H30 -178°; hydrogen bond O8-H···N12 2.06 Å, 1.69
4: C1-C2-C4-C5 -50°; C6-C7-O8-H27 67°; C7-C9-C11-N12 56°; C9-C11-N12-H30 -168°; hydrogen bond O8-H···N12 2.06 Å, 2.82
5: C1-C2-C4-C5 -58°; C6-C7-O8-H27 -175°; C7-C9-C11-N12 -63°; C9-C11-N12-H30 62°, 3.70

### C#CCSC[N+](=O)[O-]

1: C2-C3-S4-C5 56°; C3-S4-C5-N6 79°; S4-C5-N6-O7 -70°, 0.00
2: C2-C3-S4-C5 175°; C3-S4-C5-N6 76°; S4-C5-N6-O7 99°, 1.81
3: C2-C3-S4-C5 -57°; C3-S4-C5-N6 84°; S4-C5-N6-O7 -147°, 2.37
4: C2-C3-S4-C5 -61°; C3-S4-C5-N6 176°; S4-C5-N6-O7 3°, 4.41
5: C2-C3-S4-C5 180°; C3-S4-C5-N6 -180°; S4-C5-N6-O7 -88°, 7.13

### CC(=O)CNS(=O)(=O)CS

1: C1-C2-C4-N5 179°; C2-C4-N5-S6 139°; C4-N5-S6-O7 -12°; N5-S6-C9-S10 -61°; S6-C9-S10-H19 -63°, 0.00
2: C1-C2-C4-N5 178°; C2-C4-N5-S6 -83°; C4-N5-S6-O7 -157°; N5-S6-C9-S10 58°; S6-C9-S10-H19 67°, 0.09
3: C1-C2-C4-N5 -176°; C2-C4-N5-S6 85°; C4-N5-S6-O7 27°; N5-S6-C9-S10 -57°; S6-C9-S10-H19 90°, 0.48
4: C1-C2-C4-N5 170°; C2-C4-N5-S6 -73°; C4-N5-S6-O7 -136°; N5-S6-C9-S10 63°; S6-C9-S10-H19 64°, 1.33
5: C1-C2-C4-N5 -169°; C2-C4-N5-S6 73°; C4-N5-S6-O7 134°; N5-S6-C9-S10 175°; S6-C9-S10-H19 -67°, 2.71